Tautomers, computed (isolated molecules, 298.15 K, ±0.5 kcal/mol)

tautomer A: tautomer B | ΔH (A to B) (kcal/mol) | ΔG (A to B) (kcal/mol)
N#CCC=NC=C(O)O: N#CCC=NCC(=O)O | -13.8 | -14.3
CC(=O)NC1CC1=C(C)O: CC(=O)NC1CC1C(C)=O | -18.2 | -18.5
C=C(O)C1CC1NC(C)=O: CC(=O)NC1CC1C(C)=O | -11.3 | -12.1
C=C(O)NC1CC1C(C)=O: CC(=O)NC1CC1C(C)=O | -24.5 | -24.8
C=C(O)NC1CC1=C(C)O: CC(=O)NC1CC1C(C)=O | -47.1 | -47.8
C=C(O)c1cc([N+](=O)[O-])cc(S(C)(=O)=O)c1: CC(=O)c1cc([N+](=O)[O-])cc(S(C)(=O)=O)c1 | -10.6 | -10.9